**Conformers of C[Si](C)(C)[C@H](COc1ccccc1)C(=O)O, computed (gas phase, atoms numbered as in the SMILES, hydrogens last, ±0.4 kJ/mol)**

| conformer | shape | relative energy (kJ/mol) |
| --- | --- | --- |
| 1 | C1-Si2-C5-C6 47°; Si2-C5-C6-O7 173°; C5-C6-O7-C8 178°; C6-O7-C8-C9 1°; Si2-C5-C14-O15 -93° | 0.00 |
| 2 | C1-Si2-C5-C6 54°; Si2-C5-C6-O7 173°; C5-C6-O7-C8 178°; C6-O7-C8-C9 2°; Si2-C5-C14-O15 -91° | 0.18 |
| 3 | C1-Si2-C5-C6 -71°; Si2-C5-C6-O7 171°; C5-C6-O7-C8 -76°; C6-O7-C8-C9 -6°; Si2-C5-C14-O15 -94° | 3.10 |
| 4 | C1-Si2-C5-C6 64°; Si2-C5-C6-O7 69°; C5-C6-O7-C8 -179°; C6-O7-C8-C9 1°; Si2-C5-C14-O15 -81° | 3.48 |
| 5 | C1-Si2-C5-C6 85°; Si2-C5-C6-O7 -58°; C5-C6-O7-C8 179°; C6-O7-C8-C9 -3°; Si2-C5-C14-O15 -83° | 3.51 |